Bonds broken and formed, calculated (gas phase, 298.15 K, bond dissociation enthalpies in kJ/mol, machine-learned potential, ±3 kJ/mol)

Nc1cc(NC(=O)CCCl)c(NO)nc1NO + hydrogen ([H][H]) → O=CCCCl + Nc1cc(N)c(NO)nc1NO
Broken: C-N in Nc1cc(NC(=O)CCCl)c(NO)nc1NO 325.4, H-H in hydrogen ([H][H]) 435.4
Formed: C-H in O=CCCCl 375.1, N-H in Nc1cc(N)c(NO)nc1NO 347.0
ΔH = 760.8 - 722.1 = 38.7 kJ/mol